**Computed geometry (gas phase, Å, at the energy minimum)**

23
C7H10BrF3O2
Br -1.192 -2.736 0.108
F -1.724 1.569 1.778
C -1.420 -1.021 -0.796
H -0.922 -0.138 -2.671
H 0.944 0.975 -1.736
H 0.857 -0.743 0.782
H -0.910 -1.918 -2.689
O 0.966 1.320 0.847
C -0.648 -1.041 -2.105
H 2.068 0.398 2.338
H 2.367 2.127 2.052
O 0.744 -1.080 -1.905
C -1.670 0.294 1.388
C -0.950 0.157 0.053
C 1.191 0.055 -1.192
F -1.083 -0.396 2.367
C 0.566 0.135 0.198
F -2.938 -0.134 1.300
C 2.171 1.172 1.574
H 2.273 -0.027 -1.122
H -1.215 1.062 -0.504
H -2.487 -0.952 -0.990
H 3.011 0.922 0.923

Structure: CO[C@@H]1COC[C@@H](Br)[C@H]1C(F)(F)F

23
C7H10BrF3O2
H -0.788 -0.832 2.084
C 0.114 0.583 0.714
C -1.052 0.092 1.578
F 2.487 0.726 0.683
F 1.509 1.336 2.488
Br -1.516 1.349 2.997
C 1.435 0.484 1.467
H 2.417 0.319 -2.929
H -0.035 1.630 0.444
O 0.978 0.485 -1.526
H -3.091 -0.551 1.399
H 2.669 -0.713 -1.506
C -2.322 -0.114 0.769
C 0.195 -0.229 -0.593
H 0.637 -1.207 -0.379
H -2.681 0.849 0.389
F 1.605 -0.753 1.967
H -1.552 0.545 -1.553
H 1.444 -1.151 -2.724
C 1.925 -0.320 -2.201
H -1.109 -1.094 -2.064
C -1.182 -0.427 -1.208
O -2.086 -1.008 -0.295

Structure: CO[C@@H]1COC[C@H](Br)[C@H]1C(F)(F)F

26
C8H9F3N4O2
N -1.705 -2.068 -0.309
C 0.967 -1.415 2.214
H -2.611 0.921 -2.323
H 1.501 1.216 -1.639
F 1.552 2.796 1.365
H 0.956 0.615 -3.215
N -1.569 -1.029 -1.140
C -0.648 -0.091 -0.921
H 0.690 2.307 -2.760
C -0.889 -2.201 0.715
N 0.738 -2.376 3.024
H -1.575 1.975 -3.308
C 0.170 -0.150 0.234
H -1.014 -3.087 1.318
O 1.069 0.875 0.520
C -1.645 1.012 -2.806
F -0.507 2.422 0.855
O 1.684 -2.394 4.038
C 0.093 -1.247 1.055
H -1.557 0.212 -3.546
H 1.399 -3.130 4.585
N -0.584 0.961 -1.811
C 0.717 1.287 -2.383
F 0.360 1.453 2.553
C 0.608 1.876 1.314
H 1.800 -0.739 2.371

Structure: CN(C)c1nncc(/C=N/O)c1OC(F)(F)F

26
C8H9F3N4O2
C -0.317 1.637 0.330
N -1.877 3.550 0.123
N 0.961 -1.744 -0.385
C -1.574 2.377 0.537
C 0.098 -2.262 -1.440
F -2.986 -1.640 1.235
H 2.863 -2.039 0.437
O -1.525 -0.426 0.223
C 0.953 2.249 0.347
H -2.376 1.897 1.077
N 2.053 0.273 -0.047
F -0.938 -1.817 1.874
C -1.858 -0.983 1.416
C 2.298 -2.315 -0.447
C -0.319 0.271 0.174
H 0.012 -3.341 -1.322
H 0.523 -2.054 -2.428
C 0.898 -0.394 -0.109
H 2.189 -3.397 -0.489
H -1.258 4.983 -0.871
O -0.857 4.152 -0.607
H -0.893 -1.830 -1.386
F -2.053 -0.058 2.359
H 1.050 3.310 0.502
N 2.081 1.578 0.223
H 2.853 -1.974 -1.325

Structure: CN(C)c1nncc(/C=N\O)c1OC(F)(F)F